**Calculated conformers (isolated molecules, atoms numbered as in the SMILES, hydrogens last, from a machine-learned potential, ±0.4 kJ/mol)**

C=CC/C=C\C=N\Br

conformer  shape                                                   relative energy (kJ/mol)
1          C1-C2-C3-C4 12°; C2-C3-C4-C5 -104°; C4-C5-C6-N7 180°    0.0
2          C1-C2-C3-C4 115°; C2-C3-C4-C5 110°; C4-C5-C6-N7 179°    0.3
3          C1-C2-C3-C4 -121°; C2-C3-C4-C5 119°; C4-C5-C6-N7 -180°  1.6
4          C1-C2-C3-C4 114°; C2-C3-C4-C5 94°; C4-C5-C6-N7 -26°     7.0

Oc1ccc2cccc(C(F)(F)F)c2c1

conformer  shape                                  relative energy (kJ/mol)
1          H16-O1-C2-C3 179°; C8-C9-C10-F11 121°  0.0
2          H16-O1-C2-C3 1°; C8-C9-C10-F11 1°      4.5

COC/C=C/C=C/S

conformer  shape                                                                        relative energy (kJ/mol)
1          C1-O2-C3-C4 -180°; O2-C3-C4-C5 0°; C4-C5-C6-C7 180°; C6-C7-S8-H18 0°         0.0
2          C1-O2-C3-C4 -70°; O2-C3-C4-C5 122°; C4-C5-C6-C7 180°; C6-C7-S8-H18 180°      0.9
3          C1-O2-C3-C4 -177°; O2-C3-C4-C5 -125°; C4-C5-C6-C7 180°; C6-C7-S8-H18 -1°     1.0
4          C1-O2-C3-C4 -177°; O2-C3-C4-C5 -125°; C4-C5-C6-C7 -179°; C6-C7-S8-H18 -180°  2.4
5          C1-O2-C3-C4 81°; O2-C3-C4-C5 10°; C4-C5-C6-C7 179°; C6-C7-S8-H18 0°          2.5

COC/C=C/C=C\S

conformer  shape                                                                      relative energy (kJ/mol)
1          C1-O2-C3-C4 70°; O2-C3-C4-C5 -122°; C4-C5-C6-C7 -179°; C6-C7-S8-H18 -179°  0.0
2          C1-O2-C3-C4 180°; O2-C3-C4-C5 0°; C4-C5-C6-C7 -180°; C6-C7-S8-H18 -180°    0.7
3          C1-O2-C3-C4 -179°; O2-C3-C4-C5 0°; C4-C5-C6-C7 178°; C6-C7-S8-H18 -3°      1.5
4          C1-O2-C3-C4 -69°; O2-C3-C4-C5 123°; C4-C5-C6-C7 -177°; C6-C7-S8-H18 6°     2.8
5          C1-O2-C3-C4 176°; O2-C3-C4-C5 124°; C4-C5-C6-C7 177°; C6-C7-S8-H18 -6°     4.2

COC/C=C\C=C/S

conformer  shape                                                                    relative energy (kJ/mol)
1          C1-O2-C3-C4 -72°; O2-C3-C4-C5 122°; C4-C5-C6-C7 178°; C6-C7-S8-H18 178°  0.0
2          C1-O2-C3-C4 178°; O2-C3-C4-C5 130°; C4-C5-C6-C7 180°; C6-C7-S8-H18 180°  1.6
3          C1-O2-C3-C4 -73°; O2-C3-C4-C5 119°; C4-C5-C6-C7 172°; C6-C7-S8-H18 -10°  2.6
4          C1-O2-C3-C4 -67°; O2-C3-C4-C5 -36°; C4-C5-C6-C7 179°; C6-C7-S8-H18 177°  2.9
5          C1-O2-C3-C4 -177°; O2-C3-C4-C5 120°; C4-C5-C6-C7 -56°; C6-C7-S8-H18 2°   3.3

COc1ccc([C@@H]2NC(=O)[C@@H]2C(F)F)cc1

conformer  shape                                                       relative energy (kJ/mol)
1          C1-O2-C3-C4 -178°; C5-C6-C7-N8 -162°; C9-C11-C12-F13 -173°  0.0
2          C1-O2-C3-C4 -2°; C5-C6-C7-N8 -160°; C9-C11-C12-F13 -172°    0.1
3          C1-O2-C3-C4 2°; C5-C6-C7-N8 17°; C9-C11-C12-F13 -49°        3.0